Computed bond strengths (gas phase, 298.15 K, some bonds left out, from a machine-learned potential, ±0.5 kcal/mol)

**CC(O)(O)Oc1ccccc1**

bond  radicals formed              bond dissociation enthalpy (kcal/mol)
C-C   [CH3] + O[C](O)Oc1ccccc1     91.0
C-O   C[C](O)Oc1ccccc1 + [OH]      101.4
C-O   C[C](O)O + [O]c1ccccc1       72.4
C-O   CC([O])(O)O + [c]1ccccc1     103.7
C-H   [CH2]C(O)(O)Oc1ccccc1 + [H]  103.9
O-H   CC([O])(O)Oc1ccccc1 + [H]    111.1
C-H   CC(O)(O)Oc1[c]cccc1 + [H]    113.4
C-H   CC(O)(O)Oc1c[c]ccc1 + [H]    112.5
C-H   CC(O)(O)Oc1cc[c]cc1 + [H]    113.5

**COC(=O)C(N)C(=O)OCC(F)(F)F**

bond  radicals formed                       bond dissociation enthalpy (kcal/mol)
C-O   C[O] + NC([C]=O)C(=O)OCC(F)(F)F       101.7
C-C   CO[C]=O + N[CH]C(=O)OCC(F)(F)F        70.4
C-N   COC(=O)[CH]C(=O)OCC(F)(F)F + [NH2]    82.5
C-C   COC(=O)[CH]N + O=[C]OCC(F)(F)F        72.8
C-O   COC(=O)C(N)[C]=O + [O]CC(F)(F)F       99.0
C-C   [CH2]OC(=O)C(N)C(=O)OC + F[C](F)F     96.7
C-F   COC(=O)C(N)C(=O)OC[C](F)F + [F]       127.1
C-H   [CH2]OC(=O)C(N)C(=O)OCC(F)(F)F + [H]  100.4
C-H   COC(=O)[C](N)C(=O)OCC(F)(F)F + [H]    74.2
N-H   COC(=O)C([NH])C(=O)OCC(F)(F)F + [H]   103.2
C-H   COC(=O)C(N)C(=O)O[CH]C(F)(F)F + [H]   101.1

**Cc1cncn1CCO**

bond  radicals formed         bond dissociation enthalpy (kcal/mol)
C-C   [CH3] + OCCn1[c]cnc1    111.5
C-C   [CH2]n1cncc1C + [CH2]O  81.5
C-O   [CH2]Cn1cncc1C + [OH]   95.7
C-H   [CH2]c1cncn1CCO + [H]   87.7
C-H   Cc1[c]ncn1CCO + [H]     117.2
C-H   Cc1cn[c]n1CCO + [H]     116.3
C-H   Cc1cncn1[CH]CO + [H]    95.4
C-H   Cc1cncn1C[CH]O + [H]    95.3
O-H   Cc1cncn1CC[O] + [H]     107.0